Acidities, computed (gas phase, 298.15 K, machine-learned potential, ±0.02 eV)

CC(=O)C1CCCC1=O

ion formed: atom, deprotonation enthalpy (eV)
CC(=O)[C-]1CCCC1=O: C, 14.762
CC(=O)C1CC[CH-]C1=O: C, 15.502
[CH2-]C(=O)C1CCCC1=O: C, 15.637

CC#CCC(F)C#N

CC#CC[C-](F)C#N: C, 16.029

CC(N)CCC(N)=O

CC(N)CCC([NH-])=O: N, 15.568
CC(N)C[CH-]C(N)=O: C, 16.028